## Geometry (calculated, gas phase, Å, at the energy minimum)

19
C6H12O
H -0.077 -2.056 -0.293
C 0.152 -0.990 -0.367
C -1.006 1.260 -0.610
C 1.215 -0.633 0.664
H 3.252 -1.164 1.201
C 2.499 -1.423 0.458
O -0.048 1.678 -1.222
H 2.919 -1.224 -0.528
H -1.482 -0.227 0.839
H 1.427 0.435 0.605
C -2.154 2.160 -0.227
H 0.821 -0.827 1.665
H -1.940 -0.613 -0.798
H -2.051 3.122 -0.718
H -2.150 2.302 0.854
H 0.548 -0.815 -1.368
H -3.107 1.701 -0.488
H 2.312 -2.495 0.530
C -1.128 -0.192 -0.196
SMILES: CCCCC(C)=O

17
C5H10F2
F -0.911 -0.573 -2.787
C -1.164 0.599 -2.141
C 0.290 -0.233 1.344
H -0.014 0.692 1.840
H -0.443 1.333 -2.503
C 0.247 -0.035 -0.164
C -1.128 0.395 -0.654
H -1.883 -0.352 -0.405
H -1.424 1.336 -0.187
H 1.687 -0.801 2.908
H 1.980 -1.583 1.357
F -2.401 1.005 -2.535
H 0.990 0.715 -0.452
H 0.534 -0.964 -0.661
C 1.670 -0.651 1.829
H 2.414 0.107 1.585
H -0.445 -0.991 1.625
SMILES: CCCCC(F)F

18
C5H12O
H -0.221 -2.166 0.223
C -0.844 -0.188 -0.378
H -0.950 3.127 -1.423
H 0.194 1.594 0.197
H -1.334 -0.599 -1.265
H -1.606 -0.107 0.400
H 2.148 -1.168 2.694
H -2.140 2.272 -0.446
O 0.765 -0.711 1.294
H 1.376 -2.582 1.941
C 0.211 -1.169 0.079
C -1.358 2.143 -1.195
C -0.283 1.190 -0.695
H -1.829 1.758 -2.100
H 2.593 -1.651 1.041
H 0.501 1.090 -1.451
H 1.003 -1.257 -0.678
C 1.771 -1.576 1.761
SMILES: CCCCOC

19
C5H12OS
H 0.839 -0.969 -1.819
C 0.715 2.706 1.936
H 1.402 2.141 2.564
C -0.621 -2.549 -1.733
H 1.012 -2.025 -0.433
H 1.216 3.096 1.052
H -1.095 -1.078 0.537
C 0.275 -1.519 -1.062
H 1.064 0.014 1.169
H -0.042 -3.257 -2.323
H 0.936 1.077 -0.257
H 0.274 3.520 2.505
C -0.520 -0.533 -0.217
H -1.184 -3.114 -0.989
O -1.427 2.423 0.427
H -1.339 -2.066 -2.395
S -0.636 1.647 1.413
C 0.372 0.487 0.469
H -1.241 -0.003 -0.843
SMILES: CCCC[S@@](C)=O

26
C7H18Si
H -0.306 1.493 -3.715
H 2.272 -0.109 1.907
C 0.210 -0.336 -2.679
C -1.551 1.070 1.715
H -0.736 -0.840 -2.891
H 0.260 -2.388 2.633
H -2.516 0.649 1.427
C 0.161 0.230 -1.265
C -0.522 -1.631 2.713
H -0.561 -1.302 3.752
H -1.473 -2.111 2.479
H 1.108 0.735 -1.054
H 1.439 0.946 3.047
H -0.613 1.003 -1.221
H 0.507 0.307 -4.733
H 1.427 1.230 -3.548
C 1.447 0.597 2.014
H 1.660 1.457 1.377
H -1.363 1.936 1.079
H 0.669 -1.607 -0.256
Si -0.185 -0.198 1.560
H -1.637 1.426 2.742
C -0.107 -0.836 -0.201
C 0.474 0.731 -3.730
H -1.050 -1.346 -0.428
H 0.986 -1.104 -2.726
SMILES: CCCC[Si](C)(C)C

24
C10H13F
C 1.041 -0.032 -3.154
H 1.142 -0.698 -3.998
H -0.520 -1.139 -2.199
F 2.729 1.335 -4.049
C 1.748 1.983 -2.016
H -2.248 -1.309 1.870
C 1.840 1.093 -3.070
H 0.104 -1.169 3.828
H -1.482 -1.845 4.189
C -0.012 0.608 -1.062
C -1.369 -0.809 2.284
H -1.721 0.140 2.698
C 0.117 -0.265 -2.142
C 0.817 1.729 -1.015
H -1.862 -0.190 -0.361
H -0.439 -2.626 3.003
H 0.730 2.419 -0.186
C -0.988 0.324 0.046
H 0.497 -0.013 1.564
C -0.381 -0.525 1.162
H -1.345 1.266 0.467
C -0.765 -1.661 3.391
H -0.021 -1.468 0.740
H 2.387 2.853 -1.992
SMILES: CCCCc1ccc(F)cc1